**Conformers, computed (gas phase, atoms numbered as in the SMILES, hydrogens last, ±0.4 kJ/mol)**

**N#CCOCOCOc1ccccc1**

| conformer | shape | ΔE (kJ/mol) |
| --- | --- | --- |
| 1 | C2-C3-O4-C5 -64°; C3-O4-C5-O6 -60°; O4-C5-O6-C7 -66°; C5-O6-C7-O8 86°; O6-C7-O8-C9 74° | 0.00 |
| 2 | C2-C3-O4-C5 180°; C3-O4-C5-O6 -67°; O4-C5-O6-C7 -74°; C5-O6-C7-O8 -69°; O6-C7-O8-C9 -74° | 5.15 |
| 3 | C2-C3-O4-C5 -55°; C3-O4-C5-O6 -58°; O4-C5-O6-C7 152°; C5-O6-C7-O8 65°; O6-C7-O8-C9 74° | 7.66 |
| 4 | C2-C3-O4-C5 92°; C3-O4-C5-O6 -63°; O4-C5-O6-C7 163°; C5-O6-C7-O8 -62°; O6-C7-O8-C9 -70° | 9.57 |
| 5 | C2-C3-O4-C5 -68°; C3-O4-C5-O6 -66°; O4-C5-O6-C7 -74°; C5-O6-C7-O8 -72°; O6-C7-O8-C9 176° | 10.02 |

**N#Cc1ccc(COCOCB(O)O)cc1**

| conformer | shape | ΔE (kJ/mol) |
| --- | --- | --- |
| 1 | C5-C6-C7-O8 51°; C6-C7-O8-C9 66°; C7-O8-C9-O10 62°; O8-C9-O10-C11 66°; C9-O10-C11-B12 179°; hydrogen bond O13-H···O10 2.16 Å | 0.00 |
| 2 | C5-C6-C7-O8 133°; C6-C7-O8-C9 -74°; C7-O8-C9-O10 165°; O8-C9-O10-C11 -78°; C9-O10-C11-B12 92°; hydrogen bond O14-H···O8 1.89 Å | 8.32 |
| 3 | C5-C6-C7-O8 139°; C6-C7-O8-C9 -74°; C7-O8-C9-O10 172°; O8-C9-O10-C11 -71°; C9-O10-C11-B12 -178°; hydrogen bond O13-H···O10 2.18 Å | 11.33 |
| 4 | C5-C6-C7-O8 60°; C6-C7-O8-C9 91°; C7-O8-C9-O10 -60°; O8-C9-O10-C11 -68°; C9-O10-C11-B12 -95°; hydrogen bond O14-H···O10 2.23 Å | 18.92 |

**N#Cc1ccc(COCOCC(F)(F)F)cc1**

| conformer | shape | ΔE (kJ/mol) |
| --- | --- | --- |
| 1 | C5-C6-C7-O8 131°; C6-C7-O8-C9 -68°; C7-O8-C9-O10 -64°; O8-C9-O10-C11 -66°; C9-O10-C11-C12 170° | 0.00 |
| 2 | C5-C6-C7-O8 58°; C6-C7-O8-C9 92°; C7-O8-C9-O10 -60°; O8-C9-O10-C11 -68°; C9-O10-C11-C12 -100° | 0.30 |
| 3 | C5-C6-C7-O8 69°; C6-C7-O8-C9 94°; C7-O8-C9-O10 -65°; O8-C9-O10-C11 -65°; C9-O10-C11-C12 -166° | 0.36 |
| 4 | C5-C6-C7-O8 138°; C6-C7-O8-C9 -72°; C7-O8-C9-O10 -69°; O8-C9-O10-C11 -68°; C9-O10-C11-C12 -96° | 0.72 |
| 5 | C5-C6-C7-O8 147°; C6-C7-O8-C9 173°; C7-O8-C9-O10 65°; O8-C9-O10-C11 67°; C9-O10-C11-C12 -164° | 1.56 |